Computed positions (Å) and forces (eV/Å, ±0.009), a distorted molecule. Atoms in the order of the SMILES, hydrogens last

# O[C@@H]1C=CC2=CC=C[C@@H]21

Energy above the relaxed shape: 4.286 eV

Positions:
O1 1.604 1.507 0.020
C2 1.476 0.101 0.011
C3 1.400 -0.683 -1.428
C4 0.058 -0.790 -1.553
C5 -0.717 -0.574 -0.357
C6 -1.863 -0.105 -0.165
C7 -1.808 0.651 1.016
C8 -0.564 0.407 1.682
C9 0.371 -0.331 0.581
H10 0.777 1.760 -0.640
H11 2.423 -0.158 0.586
H12 2.204 -0.632 -2.198
H13 -0.181 -1.213 -2.367
H14 -2.655 -0.011 -0.748
H15 -2.623 0.999 1.595
H16 -0.294 0.756 2.658
H17 0.359 -1.424 1.189

Forces:
O1 -3.737 1.118 -3.831
C2 10.066 0.430 -2.449
C3 0.030 3.338 2.085
C4 2.590 0.088 2.914
C5 6.890 -2.293 -4.616
C6 -2.573 2.400 2.590
C7 2.879 -1.122 4.648
C8 -0.778 1.283 -3.206
C9 -10.399 -4.530 9.640
H10 3.059 -0.189 2.458
H11 -1.055 -0.192 -0.725
H12 -0.934 -0.390 0.750
H13 -3.003 -2.713 -6.130
H14 -3.149 -0.179 -2.910
H15 -0.842 0.600 0.114
H16 0.185 0.017 0.239
H17 0.768 2.333 -1.572